Conformers, calculated (gas phase, atoms numbered as in the SMILES, hydrogens last, ±0.1 kcal/mol):

C=CO[C@@H](C=C)C(F)F:

conformer,shape,ΔE (kcal/mol)
1,C1-C2-O3-C4 -8°; C2-O3-C4-C5 85°; O3-C4-C5-C6 4°; O3-C4-C7-F8 66°,0.00
2,C1-C2-O3-C4 -1°; C2-O3-C4-C5 77°; O3-C4-C5-C6 -139°; O3-C4-C7-F8 171°,0.62
3,C1-C2-O3-C4 173°; C2-O3-C4-C5 149°; O3-C4-C5-C6 -2°; O3-C4-C7-F8 -179°,1.13
4,C1-C2-O3-C4 2°; C2-O3-C4-C5 156°; O3-C4-C5-C6 -6°; O3-C4-C7-F8 170°,1.35
5,C1-C2-O3-C4 -3°; C2-O3-C4-C5 80°; O3-C4-C5-C6 -134°; O3-C4-C7-F8 59°,1.63

COC(=O)[C@@H]1CN(N)CCO1:

conformer,shape,ΔE (kcal/mol)
1,C1-O2-C3-O4 2°; O2-C3-C5-C6 169°; C6-N7-N8-H18 -39°; C3 on C5 equatorial; N8 on N7 equatorial,0.00
2,C1-O2-C3-O4 0°; O2-C3-C5-C6 -70°; C6-N7-N8-H18 -40°; C3 on C5 equatorial; N8 on N7 equatorial,0.26
3,C1-O2-C3-O4 0°; O2-C3-C5-C6 126°; C6-N7-N8-H18 66°; C3 on C5 equatorial; N8 on N7 equatorial,2.56
4,C1-O2-C3-O4 -1°; O2-C3-C5-C6 99°; C6-N7-N8-H18 -84°; C3 on C5 equatorial; N8 on N7 axial,3.10
5,C1-O2-C3-O4 1°; O2-C3-C5-C6 170°; C6-N7-N8-H18 93°; C3 on C5 equatorial; N8 on N7 axial,3.79

CCOC[C@@]1(NO)CCCC[C@@H]([C@@H](F)NN)C1:

conformer,shape,ΔE (kcal/mol)
1,C1-C2-O3-C4 177°; C2-O3-C4-C5 -178°; O3-C4-C5-N6 -177°; C4-C5-N6-O7 -53°; C5-N6-O7-H26 -97°,0.00
2,C1-C2-O3-C4 -170°; C2-O3-C4-C5 -81°; O3-C4-C5-N6 81°; C4-C5-N6-O7 178°; C5-N6-O7-H26 104°,1.58
3,C1-C2-O3-C4 69°; C2-O3-C4-C5 161°; O3-C4-C5-N6 -56°; C4-C5-N6-O7 -52°; C5-N6-O7-H26 -95°,1.82
4,C1-C2-O3-C4 179°; C2-O3-C4-C5 175°; O3-C4-C5-N6 55°; C4-C5-N6-O7 52°; C5-N6-O7-H26 125°,1.85
5,C1-C2-O3-C4 72°; C2-O3-C4-C5 171°; O3-C4-C5-N6 -178°; C4-C5-N6-O7 81°; C5-N6-O7-H26 -127°,2.10

CCOC[C@@]1(NO)CCCC[C@H]([C@@H](F)NN)C1:

conformer,shape,ΔE (kcal/mol)
1,C1-C2-O3-C4 -180°; C2-O3-C4-C5 172°; O3-C4-C5-N6 178°; C4-C5-N6-O7 -59°; C5-N6-O7-H26 -121°; hydrogen bond N16-H···O3 2.12 Å,0.00
2,C1-C2-O3-C4 177°; C2-O3-C4-C5 -174°; O3-C4-C5-N6 172°; C4-C5-N6-O7 68°; C5-N6-O7-H26 -126°,4.43
3,C1-C2-O3-C4 70°; C2-O3-C4-C5 165°; O3-C4-C5-N6 -177°; C4-C5-N6-O7 54°; C5-N6-O7-H26 125°,5.90
4,C1-C2-O3-C4 -81°; C2-O3-C4-C5 175°; O3-C4-C5-N6 -69°; C4-C5-N6-O7 171°; C5-N6-O7-H26 128°,6.70
5,C1-C2-O3-C4 -179°; C2-O3-C4-C5 174°; O3-C4-C5-N6 -62°; C4-C5-N6-O7 -58°; C5-N6-O7-H26 -123°,6.84

CCOC[C@@]1(NO)CCCC[C@H]([C@H](F)NN)C1:

conformer,shape,ΔE (kcal/mol)
1,C1-C2-O3-C4 69°; C2-O3-C4-C5 152°; O3-C4-C5-N6 -58°; C4-C5-N6-O7 -51°; C5-N6-O7-H26 -103°,0.00
2,C1-C2-O3-C4 -178°; C2-O3-C4-C5 -169°; O3-C4-C5-N6 59°; C4-C5-N6-O7 53°; C5-N6-O7-H26 126°,1.87
3,C1-C2-O3-C4 179°; C2-O3-C4-C5 176°; O3-C4-C5-N6 56°; C4-C5-N6-O7 -84°; C5-N6-O7-H26 77°; hydrogen bond O7-H···O3 2.07 Å,2.89
4,C1-C2-O3-C4 -70°; C2-O3-C4-C5 -161°; O3-C4-C5-N6 60°; C4-C5-N6-O7 55°; C5-N6-O7-H26 126°,4.12
5,C1-C2-O3-C4 -179°; C2-O3-C4-C5 177°; O3-C4-C5-N6 169°; C4-C5-N6-O7 49°; C5-N6-O7-H26 125°,5.78

NC/C(C=O)=N/O:

conformer,shape,ΔE (kcal/mol)
1,H8-N1-C2-C3 -171°; N1-C2-C3-C4 61°; C2-C3-C4-O5 -179°; C3-N6-O7-H13 0°; hydrogen bond O7-H···O5 1.72 Å,0.00
2,H8-N1-C2-C3 167°; N1-C2-C3-C4 61°; C2-C3-C4-O5 6°; C3-N6-O7-H13 -179°,0.21
3,H8-N1-C2-C3 58°; N1-C2-C3-C4 -180°; C2-C3-C4-O5 0°; C3-N6-O7-H13 -179°,0.34
4,H8-N1-C2-C3 166°; N1-C2-C3-C4 166°; C2-C3-C4-O5 0°; C3-N6-O7-H13 -179°,1.21
5,H8-N1-C2-C3 57°; N1-C2-C3-C4 -177°; C2-C3-C4-O5 -180°; C3-N6-O7-H13 0°; hydrogen bond O7-H···O5 1.73 Å,1.91